Calculated electron affinities of radicals (isolated molecules, 298.15 K, ±0.02 eV)

{"radical": "N#Cc1ncccc1C[NH]", "anion": "N#Cc1ncccc1C[NH-]", "electron_affinity_ev": 1.586}